**Calculated bond dissociation enthalpy by substituent (gas phase, 298.15 K, ±2 kJ/mol)**

{"substituent": "methylsulfonyl", "molecule": "CCC(N)CS(C)(=O)=O", "product": "CC[CH]CS(C)(=O)=O + [NH2]", "bond_dissociation_enthalpy_kj_per_mol": 356}
{"substituent": "mercapto", "molecule": "CCC(N)CS", "product": "CC[CH]CS + [NH2]", "bond_dissociation_enthalpy_kj_per_mol": 358}
{"substituent": "H", "molecule": "CCC(C)N", "product": "C[CH]CC + [NH2]", "bond_dissociation_enthalpy_kj_per_mol": 359}
{"substituent": "allyl", "molecule": "C=CCCC(N)CC", "product": "C=CCC[CH]CC + [NH2]", "bond_dissociation_enthalpy_kj_per_mol": 360}
{"substituent": "trifluoromethyl", "molecule": "CCC(N)CC(F)(F)F", "product": "CC[CH]CC(F)(F)F + [NH2]", "bond_dissociation_enthalpy_kj_per_mol": 360}
{"substituent": "carboxymethyl", "molecule": "CCC(N)CCC(=O)O", "product": "CC[CH]CCC(=O)O + [NH2]", "bond_dissociation_enthalpy_kj_per_mol": 362}
{"substituent": "dimethylamino", "molecule": "CCC(N)CN(C)C", "product": "CC[CH]CN(C)C + [NH2]", "bond_dissociation_enthalpy_kj_per_mol": 364}
{"substituent": "4-(trifluoromethyl)phenyl", "molecule": "CCC(N)Cc1ccc(C(F)(F)F)cc1", "product": "CC[CH]Cc1ccc(C(F)(F)F)cc1 + [NH2]", "bond_dissociation_enthalpy_kj_per_mol": 366}
{"substituent": "hydroxy", "molecule": "CCC(N)CO", "product": "CC[CH]CO + [NH2]", "bond_dissociation_enthalpy_kj_per_mol": 372}

{"substituent": "dimethylamino", "molecule": "CN(C)c1cnc(C(F)(F)F)cn1", "product": "CN(C)c1[c]nc(C(F)(F)F)cn1 + [H]", "bond_dissociation_enthalpy_kj_per_mol": 437}
{"substituent": "tert-butyl", "molecule": "CC(C)(C)c1cnc(C(F)(F)F)cn1", "product": "CC(C)(C)c1[c]nc(C(F)(F)F)cn1 + [H]", "bond_dissociation_enthalpy_kj_per_mol": 447}
{"substituent": "vinyl", "molecule": "C=Cc1cnc(C(F)(F)F)cn1", "product": "C=Cc1[c]nc(C(F)(F)F)cn1 + [H]", "bond_dissociation_enthalpy_kj_per_mol": 449}
{"substituent": "methyl", "molecule": "Cc1cnc(C(F)(F)F)cn1", "product": "Cc1[c]nc(C(F)(F)F)cn1 + [H]", "bond_dissociation_enthalpy_kj_per_mol": 450}
{"substituent": "aminomethyl", "molecule": "NCc1cnc(C(F)(F)F)cn1", "product": "NCc1[c]nc(C(F)(F)F)cn1 + [H]", "bond_dissociation_enthalpy_kj_per_mol": 451}
{"substituent": "ethyl", "molecule": "CCc1cnc(C(F)(F)F)cn1", "product": "CCc1[c]nc(C(F)(F)F)cn1 + [H]", "bond_dissociation_enthalpy_kj_per_mol": 451}
{"substituent": "cyclopropyl", "molecule": "FC(F)(F)c1cnc(C2CC2)cn1", "product": "FC(F)(F)c1cnc(C2CC2)[c]n1 + [H]", "bond_dissociation_enthalpy_kj_per_mol": 451}
{"substituent": "methylthio", "molecule": "CSc1cnc(C(F)(F)F)cn1", "product": "CSc1[c]nc(C(F)(F)F)cn1 + [H]", "bond_dissociation_enthalpy_kj_per_mol": 451}
{"substituent": "benzyl", "molecule": "FC(F)(F)c1cnc(Cc2ccccc2)cn1", "product": "FC(F)(F)c1cnc(Cc2ccccc2)[c]n1 + [H]", "bond_dissociation_enthalpy_kj_per_mol": 451}
{"substituent": "mercapto", "molecule": "FC(F)(F)c1cnc(S)cn1", "product": "FC(F)(F)c1cnc(S)[c]n1 + [H]", "bond_dissociation_enthalpy_kj_per_mol": 452}
{"substituent": "acetoxy", "molecule": "CC(=O)Oc1cnc(C(F)(F)F)cn1", "product": "CC(=O)Oc1[c]nc(C(F)(F)F)cn1 + [H]", "bond_dissociation_enthalpy_kj_per_mol": 456}
{"substituent": "ethynyl", "molecule": "C#Cc1cnc(C(F)(F)F)cn1", "product": "C#Cc1[c]nc(C(F)(F)F)cn1 + [H]", "bond_dissociation_enthalpy_kj_per_mol": 456}
{"substituent": "acetyl", "molecule": "CC(=O)c1cnc(C(F)(F)F)cn1", "product": "CC(=O)c1[c]nc(C(F)(F)F)cn1 + [H]", "bond_dissociation_enthalpy_kj_per_mol": 457}
{"substituent": "formyl", "molecule": "O=Cc1cnc(C(F)(F)F)cn1", "product": "O=Cc1[c]nc(C(F)(F)F)cn1 + [H]", "bond_dissociation_enthalpy_kj_per_mol": 458}
{"substituent": "methoxycarbonyl", "molecule": "COC(=O)c1cnc(C(F)(F)F)cn1", "product": "COC(=O)c1[c]nc(C(F)(F)F)cn1 + [H]", "bond_dissociation_enthalpy_kj_per_mol": 458}
{"substituent": "acetamido", "molecule": "CC(=O)Nc1cnc(C(F)(F)F)cn1", "product": "CC(=O)Nc1[c]nc(C(F)(F)F)cn1 + [H]", "bond_dissociation_enthalpy_kj_per_mol": 458}
{"substituent": "bromo", "molecule": "FC(F)(F)c1cnc(Br)cn1", "product": "FC(F)(F)c1cnc(Br)[c]n1 + [H]", "bond_dissociation_enthalpy_kj_per_mol": 459}
{"substituent": "cyano", "molecule": "N#Cc1cnc(C(F)(F)F)cn1", "product": "N#Cc1[c]nc(C(F)(F)F)cn1 + [H]", "bond_dissociation_enthalpy_kj_per_mol": 459}
{"substituent": "carbamoyl", "molecule": "NC(=O)c1cnc(C(F)(F)F)cn1", "product": "NC(=O)c1[c]nc(C(F)(F)F)cn1 + [H]", "bond_dissociation_enthalpy_kj_per_mol": 461}
{"substituent": "nitro", "molecule": "O=[N+]([O-])c1cnc(C(F)(F)F)cn1", "product": "O=[N+]([O-])c1[c]nc(C(F)(F)F)cn1 + [H]", "bond_dissociation_enthalpy_kj_per_mol": 463}